Computed conformers (isolated molecules, atoms numbered as in the SMILES, hydrogens last, from a machine-learned potential, ±0.1 kcal/mol)

**O=C/C=N\C[C@H]1CO1**

conformer	shape	relative energy (kcal/mol)
1	O1-C2-C3-N4 179°; C3-N4-C5-C6 -81°; N4-C5-C6-C7 -19°	0.00
2	O1-C2-C3-N4 177°; C3-N4-C5-C6 91°; N4-C5-C6-C7 -147°	0.73
3	O1-C2-C3-N4 -43°; C3-N4-C5-C6 -76°; N4-C5-C6-C7 -23°	1.69
4	O1-C2-C3-N4 177°; C3-N4-C5-C6 -145°; N4-C5-C6-C7 97°	2.03

**O=C/C=N/COC(F)(F)F**

conformer	shape	relative energy (kcal/mol)
1	O1-C2-C3-N4 179°; C3-N4-C5-O6 1°; N4-C5-O6-C7 -104°; C5-O6-C7-F8 54°	0.00
2	O1-C2-C3-N4 -180°; C3-N4-C5-O6 1°; N4-C5-O6-C7 -167°; C5-O6-C7-F8 -176°	0.38
3	O1-C2-C3-N4 178°; C3-N4-C5-O6 -145°; N4-C5-O6-C7 90°; C5-O6-C7-F8 -175°	2.84
4	O1-C2-C3-N4 -180°; C3-N4-C5-O6 180°; N4-C5-O6-C7 -179°; C5-O6-C7-F8 60°	3.73

**O=C/C=N/Cc1ccc([N+](=O)[O-])cc1**

conformer	shape	relative energy (kcal/mol)
1	O1-C2-C3-N4 179°; C3-N4-C5-C6 -126°; N4-C5-C6-C7 137°; C8-C9-N10-O11 179°	0.00
2	O1-C2-C3-N4 179°; C3-N4-C5-C6 -128°; N4-C5-C6-C7 -36°; C8-C9-N10-O11 -180°	0.01
3	O1-C2-C3-N4 -179°; C3-N4-C5-C6 125°; N4-C5-C6-C7 54°; C8-C9-N10-O11 1°	0.03
4	O1-C2-C3-N4 179°; C3-N4-C5-C6 -129°; N4-C5-C6-C7 -10°; C8-C9-N10-O11 -179°	0.19